Molecules relaxed and distorted, calculated positions (Å). Atoms in the order of the SMILES, hydrogens last

## CO[C@@H]1C[C@H]1C1CC1

0.34 eV higher:
atom x y z
C1 -1.03 2.57 1.29
O2 -0.40 1.47 1.92
C3 -0.40 0.32 1.09
C4 0.63 -0.72 1.30
C5 0.60 0.16 0.06
C6 0.31 -0.39 -1.30
C7 -0.37 -1.76 -1.39
C8 1.07 -1.60 -1.77
H9 -0.48 2.80 0.35
H10 -0.96 3.39 1.96
H11 -2.05 2.35 1.07
H12 -1.45 -0.02 0.90
H13 0.42 -1.72 1.25
H14 1.39 -0.38 2.02
H15 1.30 0.96 0.05
H16 0.00 0.33 -2.05
H17 -0.60 -2.33 -0.49
H18 -1.08 -1.89 -2.17
H19 1.32 -1.63 -2.88
H20 1.82 -2.00 -1.12

Relaxed:
atom x y z
C1 -1.02 2.57 1.29
O2 -0.42 1.46 1.92
C3 -0.44 0.33 1.11
C4 0.65 -0.66 1.30
C5 0.60 0.18 0.04
C6 0.29 -0.42 -1.29
C7 -0.37 -1.76 -1.41
C8 1.07 -1.59 -1.80
H9 -0.50 2.81 0.35
H10 -0.95 3.41 1.97
H11 -2.07 2.37 1.07
H12 -1.44 -0.04 0.88
H13 0.40 -1.71 1.25
H14 1.40 -0.39 2.03
H15 1.34 0.98 0.02
H16 -0.02 0.31 -2.03
H17 -0.58 -2.32 -0.51
H18 -1.09 -1.90 -2.20
H19 1.33 -1.62 -2.85
H20 1.82 -2.00 -1.13

## CO[C@@H]1COC(=O)[C@H]1c1ccc(F)cc1

1.17 eV higher:
atom x y z
C1 -1.07 -2.24 -0.95
O2 -2.06 -1.81 -0.17
C3 -1.24 -0.87 0.96
C4 -2.17 -0.59 2.12
O5 -1.69 0.62 2.72
C6 -0.93 1.31 1.83
O7 -0.42 2.35 2.10
C8 -0.87 0.55 0.51
C9 0.42 0.73 -0.23
C10 0.43 1.17 -1.55
C11 1.62 1.32 -2.25
C12 2.80 1.02 -1.61
F13 3.96 1.16 -2.28
C14 2.84 0.59 -0.30
C15 1.64 0.45 0.39
H16 -1.69 -2.91 -1.55
H17 -0.61 -1.49 -1.60
H18 -0.28 -2.82 -0.47
H19 -0.34 -1.39 1.30
H20 -2.17 -1.37 2.88
H21 -3.19 -0.44 1.75
H22 -1.70 0.92 -0.10
H23 -0.51 1.41 -2.04
H24 1.63 1.66 -3.28
H25 3.79 0.38 0.17
H26 1.66 0.14 1.43

Relaxed:
atom x y z
C1 -1.07 -2.24 -0.95
O2 -1.92 -1.66 0.02
C3 -1.24 -0.87 0.96
C4 -2.17 -0.59 2.12
O5 -1.69 0.62 2.72
C6 -0.93 1.31 1.83
O7 -0.42 2.35 2.10
C8 -0.87 0.55 0.51
C9 0.42 0.73 -0.23
C10 0.43 1.17 -1.55
C11 1.62 1.32 -2.25
C12 2.80 1.02 -1.61
F13 3.96 1.16 -2.28
C14 2.84 0.59 -0.30
C15 1.64 0.45 0.39
H16 -1.69 -2.91 -1.55
H17 -0.61 -1.49 -1.60
H18 -0.28 -2.82 -0.47
H19 -0.34 -1.39 1.30
H20 -2.17 -1.37 2.88
H21 -3.19 -0.44 1.75
H22 -1.70 0.92 -0.10
H23 -0.51 1.41 -2.04
H24 1.63 1.66 -3.28
H25 3.79 0.38 0.17
H26 1.66 0.14 1.43